Computed vibrations (gas phase, harmonic):

**CC(=O)NCc1ncccn1, C7H9N3O**

Frequencies (harmonic, cm-1): 30, 51, 57, 106, 150, 193, 241, 320, 402, 454, 491, 491, 598, 643, 644, 662, 756, 818, 844, 987, 995, 1006, 1007, 1015, 1033, 1061, 1092, 1116, 1173, 1205, 1246, 1256, 1292, 1315, 1385, 1410, 1468, 1473, 1481, 1493, 1507, 1552, 1614, 1630, 1742, 3050, 3058, 3080, 3141, 3150, 3179, 3183, 3224, 3633
Zero-point energy: 420 kJ/mol
Entropy at 298.15 K (vibrations below 60 cm^-1 counted as 60): 428.1 J/(mol K)
Rotational constants (GHz): 3.452, 0.533, 0.464

**CO[C@H]1CCC[C@H]2CC[C@H]3CCC[C@H]3[C@H]21, C14H24O**

Frequencies (harmonic, cm-1): 55, 58, 115, 127, 154, 200, 215, 218, 251, 292, 312, 316, 346, 349, 394, 441, 518, 526, 549, 578, 620, 672, 732, 761, 815, 818, 843, 850, 870, 887, 908, 928, 933, 967, 970, 999, 1012, 1022, 1026, 1054, 1065, 1093, 1101, 1104, 1124, 1137, 1152, 1154, 1170, 1183, 1193, 1206, 1221, 1229, 1247, 1259, 1271, 1287, 1305, 1311, 1319, 1326, 1334, 1343, 1345, 1352, 1357, 1364, 1371, 1378, 1386, 1390, 1401, 1402, 1414, 1423, 1476, 1483, 1486, 1491, 1494, 1496, 1499, 1507, 1509, 1515, 1520, 2975, 2987, 2994, 3000, 3008, 3016, 3028, 3031, 3032, 3037, 3038, 3041, 3042, 3043, 3055, 3061, 3078, 3081, 3089, 3090, 3092, 3101, 3105, 3128
Zero-point energy: 951 kJ/mol
Entropy at 298.15 K (vibrations below 60 cm^-1 counted as 60): 478.7 J/(mol K)
Rotational constants (GHz): 0.974, 0.511, 0.431

**CO[C@H]1CCC[C@H]2CC[C@H]3CCC[C@H]3[C@@H]21, C14H24O**

Frequencies (harmonic, cm-1): 52, 62, 84, 123, 152, 175, 199, 243, 247, 278, 325, 332, 339, 390, 419, 454, 457, 483, 519, 547, 566, 617, 667, 813, 819, 843, 857, 879, 890, 899, 908, 920, 946, 970, 986, 999, 1019, 1034, 1040, 1063, 1068, 1081, 1096, 1112, 1128, 1143, 1154, 1166, 1171, 1186, 1196, 1205, 1219, 1234, 1237, 1242, 1260, 1270, 1291, 1296, 1313, 1317, 1323, 1336, 1343, 1348, 1360, 1373, 1379, 1381, 1385, 1390, 1392, 1400, 1408, 1411, 1481, 1486, 1491, 1493, 1495, 1496, 1501, 1502, 1505, 1517, 1518, 2939, 2964, 2989, 2996, 2998, 3010, 3017, 3018, 3021, 3024, 3031, 3032, 3040, 3054, 3058, 3063, 3068, 3074, 3077, 3086, 3087, 3096, 3127, 3131
Zero-point energy: 949 kJ/mol
Entropy at 298.15 K (vibrations below 60 cm^-1 counted as 60): 484.3 J/(mol K)
Rotational constants (GHz): 0.800, 0.548, 0.360